Deprotonation enthalpies (calculated, isolated molecules, 298.15 K, ±0.02 eV)

**C=CCCNC(=O)C(N)C(C)(C)C**

ion formed: atom; deprotonation enthalpy (eV)
- C=CCC[N-]C(=O)C(N)C(C)(C)C: N; 15.301
- C=CCCNC(=O)[C-](N)C(C)(C)C: C; 16.296

**C=CCNC(=O)C(N)Br**

- C=CC[N-]C(=O)C(N)Br: N; 15.002

**C=CCNC(=O)C(N)C(=O)OC**

- C=CCNC(=O)[C-](N)C(=O)OC: C; 14.993
- C=CC[N-]C(=O)C(N)C(=O)OC: N; 15.144
- C=CCNC(=O)C([NH-])C(=O)OC: N; 16.128